**Geometry, computed (gas phase, Å, at the energy minimum)**

23
C13H9N
C -2.5987 -0.8949 1.1552
C -1.5737 -1.8139 1.3309
H -1.7677 -2.7415 1.8499
C -0.2984 -1.5444 0.8499
C -1.0606 0.5780 0.0155
N 3.9070 0.4870 -1.3207
C -3.3956 1.2634 0.3018
C 3.1447 1.4423 -0.7827
H 4.0027 -1.5067 -1.8090
H -5.0620 2.7727 0.0002
C 1.3244 -0.0569 -0.3301
C -0.0296 -0.3447 0.1865
C 3.3812 -0.7396 -1.3650
C 2.1161 -1.0590 -0.8902
C 1.8676 1.2264 -0.2819
H 0.4989 -2.2574 1.0082
H -3.5932 -1.0986 1.5240
H 1.7464 -2.0708 -0.9791
H 3.5808 2.4323 -0.7457
C -2.3454 0.3107 0.4942
H -0.8789 1.5036 -0.5126
C -4.2820 2.0668 0.1418
H 1.3160 2.0449 0.1589
SMILES: C#Cc1cccc(-c2ccncc2)c1